**Conformers of C/N=C(/CF)c1ccncc1 (computed, isolated molecules, atoms numbered as in the SMILES, hydrogens last, ±0.4 kJ/mol)**

conformer  shape                                relative energy (kJ/mol)
1          N2-C3-C4-F5 126°; N2-C3-C6-C7 -113°  0.00
2          N2-C3-C4-F5 -133°; N2-C3-C6-C7 58°   0.28